Conformers (computed, gas phase, atoms numbered as in the SMILES, hydrogens last, ±0.4 kJ/mol)

**NS(=O)(=O)c1cncnc1C(=O)Nc1cncc2cncnc12**

conformer	shape	ΔE (kJ/mol)
1	H24-N1-S2-O3 -171°; N1-S2-C5-C6 -118°; N9-C10-C11-O12 155°; C10-C11-N13-C14 178°; C11-N13-C14-C15 6°; hydrogen bond N1-H···O12 1.96 Å	0.0
2	H24-N1-S2-O3 -106°; N1-S2-C5-C6 -115°; N9-C10-C11-O12 160°; C10-C11-N13-C14 178°; C11-N13-C14-C15 5°; hydrogen bond N1-H···O12 2.08 Å	3.7

**NS(=O)(=O)c1cncnc1/C=N/c1ccncn1**

conformer	shape	ΔE (kJ/mol)
1	H19-N1-S2-O3 58°; N1-S2-C5-C6 -115°; N9-C10-C11-N12 150°; C11-N12-C13-C14 -151°; hydrogen bond N1-H···N12 2.05 Å	0.0
2	H19-N1-S2-O3 -104°; N1-S2-C5-C6 -112°; N9-C10-C11-N12 157°; C11-N12-C13-C14 -144°; hydrogen bond N1-H···N12 2.19 Å	6.6
3	H19-N1-S2-O3 163°; N1-S2-C5-C6 -112°; N9-C10-C11-N12 157°; C11-N12-C13-C14 -49°; hydrogen bond N1-H···N12 2.20 Å	11.4
4	H19-N1-S2-O3 -171°; N1-S2-C5-C6 124°; N9-C10-C11-N12 -50°; C11-N12-C13-C14 -138°; hydrogen bond N1-H···N18 2.22 Å	11.6

**NS(=O)(=O)c1cncnc1/C=N\c1ccncn1**

conformer	shape	ΔE (kJ/mol)
1	H19-N1-S2-O3 163°; N1-S2-C5-C6 96°; N9-C10-C11-N12 -68°; C11-N12-C13-C14 121°; hydrogen bond N1-H···N18 2.09 Å	0.0
2	H19-N1-S2-O3 49°; N1-S2-C5-C6 -87°; N9-C10-C11-N12 70°; C11-N12-C13-C14 -121°; hydrogen bond N1-H···N18 2.11 Å	7.4